Isomers, calculated (isolated molecules, 298.15 K, ±0.3 kcal/mol):

C10H10Cl2

isomer: enthalpy above the lowest of these (kcal/mol)
ClC[C@@H]1C[C@H]1c1ccc(Cl)cc1: 7.7
C=CC[C@@H](Cl)c1ccc(Cl)cc1: 2.8
ClC/C=C/Cc1ccc(Cl)cc1: 2.7
ClCC/C=C/c1ccc(Cl)cc1: 0.0

C9H14N4O3S

CC(=O)[C@@H]1Cc2nn[nH]c2CC[C@@H]1S(N)(=O)=O: 0.9
CC(=O)[C@@H]1Cc2nn[nH]c2CC[C@H]1S(N)(=O)=O: 0.0

C9H14FN3O4S

CO[C@@]1(F)NCC[C@]1(Oc1cc[nH]c1)S(N)(=O)=O: 0.8
CO[C@@]1(F)NCC[C@@]1(Oc1cc[nH]c1)S(N)(=O)=O: 0.0

C14H23NO2

CCO[C@@H]1CCCC[C@H](C#C[C@@H]2CCNC2)O1: 3.2
CCO[C@@H]1CCCC[C@H](C#C[C@H]2CCNC2)O1: 2.7
CCO[C@@H]1CCCC[C@@H](C#C[C@@H]2CCNC2)O1: 1.3
CCO[C@@H]1CCCC[C@@H](C#C[C@H]2CCNC2)O1: 0.0